A distorted molecule: calculated positions (Å) and forces (kcal/mol/Å, ±0.2); atoms in the order of the SMILES, hydrogens last

N/C=C/C=C/C=C\Br

Energy above the relaxed shape: 5.9 kcal/mol

| atom | x (Å) | y (Å) | z (Å) | Fx (kcal/mol/Å) | Fy (kcal/mol/Å) | Fz (kcal/mol/Å) |
| --- | --- | --- | --- | --- | --- | --- |
| N1 | 1.297 | 3.449 | -0.563 | -12.9 | -23.7 | 17.6 |
| C2 | 1.021 | 2.082 | -0.793 | 39.2 | 51.3 | -40.3 |
| C3 | 0.321 | 1.287 | -0.032 | -23.4 | -34.4 | 34.9 |
| C4 | 0.212 | -0.151 | -0.304 | -11.2 | 27.1 | 13.0 |
| C5 | -0.530 | -0.961 | 0.467 | 26.1 | -60.8 | -36.2 |
| C6 | -0.579 | -2.440 | 0.162 | 10.5 | 66.5 | -14.3 |
| C7 | -1.275 | -3.319 | 0.839 | -11.2 | -39.9 | 5.4 |
| Br8 | -2.307 | -2.978 | 2.369 | 0.1 | 2.4 | 1.4 |
| H9 | 1.462 | 4.022 | -1.363 | -0.9 | 1.2 | -8.0 |
| H10 | 0.645 | 3.863 | 0.089 | 4.7 | 3.1 | -3.8 |
| H11 | 1.527 | 1.703 | -1.673 | -1.2 | -1.9 | 0.1 |
| H12 | -0.132 | 1.703 | 0.880 | 0.5 | -9.3 | -9.5 |
| H13 | 0.718 | -0.534 | -1.179 | 1.5 | -1.1 | -1.5 |
| H14 | -1.003 | -0.638 | 1.342 | -15.7 | 12.5 | 23.3 |
| H15 | -0.066 | -2.772 | -0.752 | -3.9 | 2.3 | 12.5 |
| H16 | -1.297 | -4.362 | 0.534 | -2.2 | 4.7 | 5.3 |